**Geometry, computed (gas phase, Å, at the energy minimum)**

38
C11H21ClN2O3
H 0.506 -2.540 3.017
N 1.968 -1.639 1.858
O -3.108 1.989 0.317
Cl 1.380 1.467 1.394
H -0.933 3.590 1.100
O -1.058 0.880 -1.478
H 3.120 -2.363 -2.311
C -0.950 -0.091 -2.507
O -2.504 -0.452 -0.239
H -0.042 -0.691 -2.409
H 0.474 -2.981 1.317
C 2.987 -1.518 -1.640
C -1.374 0.374 -0.191
C -1.748 1.600 0.654
C -0.244 -0.512 0.343
C 0.600 -2.145 2.007
C 1.148 0.090 0.250
H 3.973 -1.094 -1.411
H 2.720 -2.769 -0.058
C -0.480 -1.103 1.729
C 2.218 -0.961 0.600
H 2.172 -0.995 2.611
H -0.211 -1.361 -0.347
H -0.907 0.463 -3.440
H -3.256 0.156 -0.300
H -1.814 -0.753 -2.514
H 2.415 -0.762 -2.178
N 2.263 -1.958 -0.456
C -1.221 2.983 0.247
H -0.439 2.989 -0.502
H 3.177 -0.436 0.704
H -3.172 4.085 0.184
H -1.678 1.347 1.710
H -2.753 3.240 -1.335
C -2.643 3.241 -0.252
H -0.443 -0.323 2.493
H 1.323 0.517 -0.734
H -1.467 -1.564 1.765
SMILES: CN[C@@H]1NCC[C@@H]([C@](O)(OC)[C@H]2CCO2)[C@H]1Cl

22
C7H7N3O5
C -0.163 0.598 0.561
H -2.403 2.900 2.750
O -0.832 1.626 1.158
O 2.446 -1.499 2.765
H 2.131 -2.039 -2.829
C 1.107 -2.402 -2.819
C -0.422 0.130 -0.709
H -2.025 3.919 1.370
N 2.671 -1.316 1.583
O -2.849 1.165 0.219
C -2.604 3.056 1.692
N 1.440 -1.357 -0.432
C 1.545 -0.798 0.758
H -3.661 3.225 1.526
O 0.214 -1.373 -2.371
N 0.829 0.133 1.327
H -1.226 0.491 -1.323
H 0.773 -2.645 -3.821
H 1.040 -3.270 -2.169
C -2.169 1.851 0.922
O 3.724 -1.512 1.002
C 0.434 -0.884 -1.159
SMILES: COc1cc(OC(C)=O)nc([N+](=O)[O-])n1

14
C5H7NO
H 2.770 0.001 -0.548
H 0.233 0.697 1.753
C 0.788 0.180 -2.166
C 0.900 0.045 -0.680
H 1.772 0.208 -2.624
H -3.844 -0.125 2.521
H 0.247 1.092 -2.413
H 0.175 -1.049 1.580
N 1.944 -0.039 0.036
C -2.844 -0.123 2.166
H 0.224 -0.659 -2.569
C -0.326 -0.123 1.305
C -1.711 -0.122 1.758
O -0.326 0.017 -0.119
SMILES: C#CCOC(C)=N